Acidities, computed (isolated molecules, 298.15 K, ±2 kJ/mol):

COCC=NCCO

ion formed: atom | deprotonation enthalpy (kJ/mol)
- COCC=NCC[O-]: O | 1536.3

COCC=NCS(C)=O

- COCC=N[CH-]S(C)=O: C | 1502.5
- [CH2-]S(=O)CN=CCOC: C | 1543.1